## Isomers (computed, gas phase, 298.15 K)

### C9H13N (±0.009 eV)

| isomer | relative enthalpy (eV) |
| --- | --- |
| C#C[C@@H](C=C)C[C@@H](N)C=C | 0.000 |
| C#C[C@@H](C=C)C[C@H](N)C=C | 0.009 |

### C6H9ClO (±0.008 eV)

| isomer | relative enthalpy (eV) |
| --- | --- |
| C=C[C@@H]1CO[C@@H](Cl)C1 | 0.000 |
| C=C[C@@H]1CO[C@H](Cl)C1 | 0.023 |

### C8H11NO3 (±0.01 eV)

| isomer | relative enthalpy (eV) |
| --- | --- |
| C=C/C=C(\COC)C(=O)C(N)=O | 0.000 |
| C=C/C=C(/COC)C(=O)C(N)=O | 0.031 |

### C10H11NO3 (±0.03 eV)

| isomer | relative enthalpy (eV) |
| --- | --- |
| O=C(O)CNC(=O)Cc1ccccc1 | 0.000 |
| O=C(O)CC(=O)NCc1ccccc1 | 0.010 |
| NCC(=O)OC(=O)Cc1ccccc1 | 0.674 |
| O=CCC(=O)NCOc1ccccc1 | 1.339 |
| O=CCNC(=O)COc1ccccc1 | 1.387 |

### C8H9ClO2 (±0.009 eV)

| isomer | relative enthalpy (eV) |
| --- | --- |
| CC(=O)O/C=C/C=C/C=C\Cl | 0.000 |
| CC(=O)O/C=C/C=C/C=C/Cl | 0.025 |
| CC(=O)O/C=C/C=C\C=C/Cl | 0.064 |
| CC(=O)O/C=C/C=C\C=C\Cl | 0.079 |

### C8H8BrN (±0.009 eV)

| isomer | relative enthalpy (eV) |
| --- | --- |
| BrC/N=C/c1ccccc1 | 0.000 |
| BrC/N=C\c1ccccc1 | 0.221 |

### C8H18N2O2Si (±0.01 eV)

| isomer | relative enthalpy (eV) |
| --- | --- |
| C[Si](C)(C)[C@@H](N)C(=O)NC[C@H]1CO1 | 0.000 |
| C[Si](C)(C)[C@@H](N)C(=O)NC[C@@H]1CO1 | 0.008 |

### C5H6O3 (±0.016 eV)

| isomer | relative enthalpy (eV) |
| --- | --- |
| C=C(C)C(=O)C(=O)O | 0.000 |
| CC(=O)C(=O)C(C)=O | 0.435 |
| CC(=O)CC(=O)C=O | 0.439 |
| CCC(=O)C(=O)C=O | 0.815 |
| C=CC(=O)C(=O)CO | 0.947 |
| CC(=O)C(=O)[C@@H]1CO1 | 1.499 |
| C#C[C@@H](O)C(=O)OC | 1.719 |
| C#C[C@@H](O)C(=O)CO | 2.085 |